A distorted molecule: calculated forces (eV/Å, ±0.009) and positions (Å); atoms in the order of the SMILES, hydrogens last

COC(=O)[C@H]1C=CCC[C@H]1c1ccc(Cl)cc1

Energy above the relaxed shape: 11.691 eV

{"atoms": ["C", "O", "C", "O", "C", "C", "C", "C", "C", "C", "C", "C", "C", "C", "Cl", "C", "C", "H", "H", "H", "H", "H", "H", "H", "H", "H", "H", "H", "H", "H", "H", "H"],
 "forces": [[2.497, 1.504, 0.589], [-0.225, -1.337, 0.507], [-8.612, 3.453, 1.503], [6.973, -3.182, -1.384], [-2.375, -3.925, -2.448], [-1.735, -3.314, -5.952], [22.722, -3.727, 37.813], [-0.62, 2.845, -3.99], [-7.502, 4.896, -0.167], [7.504, 2.743, 5.281], [-0.051, -2.157, -10.156], [-2.265, 1.137, 6.719], [4.007, -1.506, -5.361], [4.311, -1.299, 2.507], [-0.398, 0.174, 0.769], [-5.402, 2.13, 0.565], [-3.903, 2.213, 5.62], [1.451, 0.482, 0.163], [-0.709, -1.421, -0.929], [-1.977, -0.093, 0.044], [-0.266, 0.712, 0.491], [0.059, 2.991, 1.867], [-19.555, 3.909, -31.345], [-0.572, -1.514, 0.824], [0.563, -1.11, 0.838], [0.172, -2.975, -0.98], [2.503, -0.078, -0.29], [0.576, -0.026, -0.342], [1.983, -1.183, -2.537], [-1.121, 0.409, 0.964], [0.315, -0.074, -1.063], [1.655, -0.678, -0.118]],
 "positions": [[-1.307, -2.718, 1.767], [-0.452, -2.228, 0.621], [-0.898, -1.299, -0.122], [-2.178, -0.722, 0.139], [-0.073, -0.812, -1.248], [-0.939, -0.879, -2.52], [-1.379, 0.095, -3.451], [-1.008, 1.498, -2.746], [-0.596, 1.549, -1.287], [0.276, 0.515, -1.056], [0.993, 0.73, 0.565], [2.295, 0.305, 0.585], [2.701, 0.272, 1.959], [1.907, 0.733, 2.935], [2.724, 0.677, 4.471], [0.712, 1.184, 2.762], [0.189, 1.192, 1.439], [-2.315, -3.129, 1.48], [-1.315, -1.807, 2.459], [-0.461, -3.368, 2.148], [0.752, -1.532, -1.45], [-1.031, -2.046, -3.018], [-1.766, 0.209, -4.065], [-0.237, 2.098, -3.392], [-1.859, 2.229, -2.989], [-0.361, 2.692, -0.94], [-1.689, 1.408, -0.804], [1.144, 0.725, -1.664], [2.753, -0.036, -0.237], [3.758, -0.085, 2.038], [0.139, 1.491, 3.669], [-0.883, 1.539, 1.288]]}